**Calculated bond dissociation enthalpies (gas phase, 298.15 K, machine-learned potential, ±0.02 eV)**

CSCC(O)CC#N:

bond	radicals formed	bond dissociation enthalpy (eV)
C-S	methyl radical, [CH3] + N#CCC(O)C[S]	3.229
C-S	C[S] + [CH2]C(O)CC#N	3.281
C-C	CSC[CH]O + [CH2]C#N	3.435
C-C	[CH2]SC + N#CC[CH]O	3.564
C-H	CSC[C](O)CC#N + hydrogen atom, [H]	4.064
C-H	[CH2]SCC(O)CC#N + hydrogen atom, [H]	4.091
C-H	CSCC(O)[CH]C#N + hydrogen atom, [H]	4.091
C-H	CS[CH]C(O)CC#N + hydrogen atom, [H]	4.111
C-O	CSC[CH]CC#N + hydroxyl radical, [OH]	4.214
O-H	CSCC([O])CC#N + hydrogen atom, [H]	4.662
C-C	[CH2]C(O)CSC + [C]#N	5.288

CSCC(O)CC(C)(C)C:

bond	radicals formed	bond dissociation enthalpy (eV)
C-S	methyl radical, [CH3] + CC(C)(C)CC(O)C[S]	3.205
C-S	C[S] + [CH2]C(O)CC(C)(C)C	3.289
C-C	[CH2]SC + CC(C)(C)C[CH]O	3.463
C-C	CSC[CH]O + [CH2]C(C)(C)C	3.656
C-C	[CH2]C(O)CSC + tert-butyl radical, C[C](C)C	3.736
C-C	CSCC(O)C[C](C)C + methyl radical, [CH3]	3.741
C-H	CSC[C](O)CC(C)(C)C + hydrogen atom, [H]	3.979
C-O	CSC[CH]CC(C)(C)C + hydroxyl radical, [OH]	4.099
C-H	CS[CH]C(O)CC(C)(C)C + hydrogen atom, [H]	4.115
C-H	[CH2]SCC(O)CC(C)(C)C + hydrogen atom, [H]	4.151
C-H	CSCC(O)[CH]C(C)(C)C + hydrogen atom, [H]	4.325
C-H	[CH2]C(C)(C)CC(O)CSC + hydrogen atom, [H]	4.417
O-H	CSCC([O])CC(C)(C)C + hydrogen atom, [H]	4.610